Calculated electron affinities of radicals (gas phase, 298.15 K, ±3 kJ/mol):

radical,anion,electron affinity (kJ/mol)
[CH2]C(=O)NC1CCCC(P(=O)(OC)OC)C1,[CH2-]C(=O)NC1CCCC(P(=O)(OC)OC)C1,167.4
COP(=O)(OC)C1CCCC([N]C(C)=O)C1,COP(=O)(OC)C1CCCC([N-]C(C)=O)C1,288.1